Calculated acidities (isolated molecules, 298.15 K, ±0.4 kcal/mol)

CC(=O)C(Cl)Cl

ion formed	atom	deprotonation enthalpy (kcal/mol)
CC(=O)[C-](Cl)Cl	C	351.8
[CH2-]C(=O)C(Cl)Cl	C	353.5

CC(=O)NC(Cl)Cl

ion formed	atom	deprotonation enthalpy (kcal/mol)
CC(=O)[N-]C(Cl)Cl	N	338.9
[CH2-]C(=O)NC(Cl)Cl	C	358.8

CC(=O)OC(Cl)Cl

ion formed	atom	deprotonation enthalpy (kcal/mol)
[CH2-]C(=O)OC(Cl)Cl	C	351.6